Calculated positions (nm), a relaxed molecule. Atoms in the order of the SMILES, hydrogens last

C#Cc1cccc(S)c1

atom x y z
C1 -0.3016 -0.1331 0.1103
C2 -0.2019 -0.0783 0.0701
C3 -0.0833 -0.0136 0.0228
C4 -0.0876 0.1193 -0.0201
C5 0.0285 0.1804 -0.0656
C6 0.1485 0.1107 -0.0690
C7 0.1532 -0.0221 -0.0264
S8 0.3086 -0.1050 -0.0337
C9 0.0374 -0.0839 0.0195
H10 -0.3893 -0.1811 0.1458
H11 -0.1812 0.1730 -0.0176
H12 0.0256 0.2831 -0.0990
H13 0.2384 0.1590 -0.1046
H14 0.2656 -0.2218 0.0147
H15 0.0391 -0.1867 0.0529